## C56 fullerenes with a closed shell (from a machine-learned potential, ±0.17 eV), computed

C56 no. 421: pairs of pentagons that share an edge 9; roundness (shortest over longest axis) 0.66; energy above the lowest C56 cage with a closed shell 5.66 eV. C56 no. 280: pairs of pentagons that share an edge 8; roundness (shortest over longest axis) 0.70; energy above the lowest C56 cage with a closed shell 3.94 eV. C56 no. 688: pairs of pentagons that share an edge 8; roundness (shortest over longest axis) 0.70; energy above the lowest C56 cage with a closed shell 5.02 eV. C56 no. 457: pairs of pentagons that share an edge 10; roundness (shortest over longest axis) 0.62; energy above the lowest C56 cage with a closed shell 6.70 eV. C56 no. 810: pairs of pentagons that share an edge 6; roundness (shortest over longest axis) 0.77; energy above the lowest C56 cage with a closed shell 2.60 eV. C56 no. 603: pairs of pentagons that share an edge 9; roundness (shortest over longest axis) 0.72; energy above the lowest C56 cage with a closed shell 5.68 eV. C56 no. 322: pairs of pentagons that share an edge 11; roundness (shortest over longest axis) 0.60; energy above the lowest C56 cage with a closed shell 7.61 eV. C56 no. 807: pairs of pentagons that share an edge 6; roundness (shortest over longest axis) 0.77; energy above the lowest C56 cage with a closed shell 2.70 eV. C56 no. 617: pairs of pentagons that share an edge 9; roundness (shortest over longest axis) 0.67; energy above the lowest C56 cage with a closed shell 5.20 eV. C56 no. 541: pairs of pentagons that share an edge 9; roundness (shortest over longest axis) 0.68; energy above the lowest C56 cage with a closed shell 4.88 eV. C56 no. 126: pairs of pentagons that share an edge 10; roundness (shortest over longest axis) 0.66; energy above the lowest C56 cage with a closed shell 5.51 eV. C56 no. 684: pairs of pentagons that share an edge 9; roundness (shortest over longest axis) 0.66; energy above the lowest C56 cage with a closed shell 5.40 eV.

---

cage: C56 no. 784, C56 no. 543, C56 no. 668, C56 no. 470, C56 no. 233, C56 no. 737, C56 no. 544, C56 no. 717, C56 no. 333, C56 no. 556, C56 no. 167, C56 no. 700, C56 no. 709, C56 no. 287, C56 no. 341, C56 no. 537, C56 no. 87, C56 no. 314, C56 no. 403, C56 no. 58
pairs of pentagons that share an edge: 6, 7, 7, 7, 8, 8, 8, 8, 9, 9, 9, 8, 9, 9, 9, 9, 10, 10, 10, 12
roundness (shortest over longest axis): 0.79, 0.83, 0.81, 0.74, 0.69, 0.79, 0.78, 0.75, 0.68, 0.76, 0.67, 0.73, 0.77, 0.68, 0.68, 0.70, 0.63, 0.58, 0.63, 0.59
energy above the lowest C56 cage with a closed shell (eV): 2.15, 2.76, 3.22, 3.25, 3.93, 3.95, 4.25, 4.39, 4.60, 4.81, 4.83, 4.90, 4.98, 5.41, 5.46, 6.16, 7.04, 7.17, 7.21, 8.58

---

## Isomers of C54 with a closed shell (from a machine-learned potential, ±4 kcal/mol)

cage,pairs of pentagons that share an edge,roundness (shortest over longest axis),energy above the lowest C54 cage with a closed shell (kcal/mol)
C54 no. 563,6,0.84,36.1
C54 no. 561,6,0.82,37.9
C54 no. 568,7,0.81,55.2
C54 no. 349,7,0.76,63.3
C54 no. 424,7,0.78,67.2
C54 no. 453,8,0.78,69.9
C54 no. 309,7,0.71,70.3
C54 no. 373,8,0.88,76.4
C54 no. 437,8,0.71,78.6
C54 no. 237,8,0.78,80.8
C54 no. 423,8,0.73,87.8
C54 no. 278,9,0.78,88.8
C54 no. 165,8,0.69,91.3
C54 no. 172,9,0.73,92.4
C54 no. 530,8,0.77,95.1
C54 no. 155,9,0.67,99.6
C54 no. 280,9,0.75,106.0
C54 no. 296,9,0.67,117.3
C54 no. 84,10,0.66,124.2
C54 no. 49,10,0.63,124.2
C54 no. 311,10,0.67,124.8
C54 no. 390,9,0.68,128.2
C54 no. 63,10,0.66,134.2
C54 no. 92,11,0.68,135.3
C54 no. 198,10,0.65,135.7
C54 no. 288,11,0.71,145.9
C54 no. 110,11,0.64,147.5
C54 no. 97,11,0.69,149.2
C54 no. 127,12,0.56,165.2
C54 no. 7,13,0.55,186.4

---

## Isomers of C60 with a closed shell (machine-learned potential, ±0.17 eV)

cage          pairs of pentagons that share an edge  roundness (shortest over longest axis)  energy above the lowest C60 cage with a closed shell (eV)
C60 no. 1722  6                                      0.82                                    5.62
C60 no. 1572  6                                      0.72                                    5.97
C60 no. 1413  6                                      0.73                                    6.06
C60 no. 1676  6                                      0.76                                    6.30
C60 no. 1615  6                                      0.77                                    6.36
C60 no. 854   7                                      0.70                                    7.10
C60 no. 750   8                                      0.74                                    7.71
C60 no. 1385  8                                      0.67                                    7.75
C60 no. 1306  8                                      0.70                                    8.10
C60 no. 563   9                                      0.69                                    8.77
C60 no. 283   10                                     0.68                                    8.84
C60 no. 49    12                                     0.57                                    11.40

---

## Isomers of C60 with a closed shell (machine-learned potential, ±17 kJ/mol)

cage          pairs of pentagons that share an edge  roundness (shortest over longest axis)  energy above the lowest C60 cage with a closed shell (kJ/mol)
C60 no. 761   7                                      0.72                                    682
C60 no. 455   9                                      0.63                                    869
C60 no. 394   10                                     0.59                                    926
C60 no. 1476  7                                      0.73                                    692
C60 no. 388   10                                     0.62                                    916
C60 no. 130   10                                     0.59                                    954
C60 no. 1447  8                                      0.69                                    847
C60 no. 1389  8                                      0.70                                    733
C60 no. 1542  6                                      0.86                                    554
C60 no. 318   11                                     0.61                                    985
C60 no. 315   9                                      0.60                                    862
C60 no. 725   7                                      0.69                                    722

---

## Isomers of C60 with a closed shell (machine-learned potential, ±4 kcal/mol)

cage: C60 no. 1041, C60 no. 1733, C60 no. 1689, C60 no. 1465, C60 no. 1755, C60 no. 1032, C60 no. 1479, C60 no. 574, C60 no. 1335, C60 no. 442, C60 no. 252, C60 no. 608, C60 no. 1111, C60 no. 486, C60 no. 132, C60 no. 180, C60 no. 669, C60 no. 22, C60 no. 291, C60 no. 45
pairs of pentagons that share an edge: 6, 6, 6, 6, 7, 7, 7, 8, 7, 8, 9, 9, 8, 9, 9, 11, 9, 12, 11, 12
roundness (shortest over longest axis): 0.77, 0.75, 0.86, 0.74, 0.78, 0.75, 0.75, 0.72, 0.71, 0.69, 0.67, 0.70, 0.64, 0.61, 0.60, 0.64, 0.61, 0.55, 0.54, 0.55
energy above the lowest C60 cage with a closed shell (kcal/mol): 125.7, 136.8, 138.6, 145.7, 152.8, 152.8, 159.0, 167.8, 176.5, 176.8, 194.9, 206.1, 211.0, 214.1, 214.7, 234.9, 240.1, 258.1, 268.5, 269.3